# Reaction energies (calculated, gas phase, 298.15 K, machine-learned potential, ±0.03 eV)

reaction: type, ΔH (eV), Gibbs energy of reaction (eV)
NCc1csc(Br)n1 + ClCl = NCc1nc(Br)sc1Cl + Cl: chlorination of the aromatic ring, -1.025, -1.008
NCc1csc(Br)n1 + O[N+](=O)[O-] = NCc1nc(Br)sc1[N+](=O)[O-] + O: nitration of the aromatic ring with nitric acid, -0.995, -0.935
Fc1nccc(S)n1 + ClCl = Fc1ncc(Cl)c(S)n1 + Cl: chlorination of the aromatic ring, -1.153, -1.126
Fc1nccc(S)n1 + ClCl = Fc1nc(S)cc(Cl)n1 + Cl: chlorination of the aromatic ring, -1.283, -1.261
CCCCCCCCl + O = CCCCCCCO + Cl: exchange of chlorine for hydroxyl, 0.298, 0.312
CCCCCCCCl + ClCl = CC(Cl)CCCCCCl + Cl: chlorination of a saturated carbon, -1.397, -1.350